Bond strengths, computed (isolated molecules, 298.15 K, machine-learned potential, ±0.6 kcal/mol):

C=CCOCC=CP(C)C:

bond: radicals formed | bond dissociation enthalpy (kcal/mol)
C-P: C=CCOCC=C[P]C + [CH3] (methyl radical) | 70.5
C-O: C=CC[O] + [CH2]C=CP(C)C | 70.7
C-O: [CH2]C=C (allyl radical) + CP(C)C=CC[O] | 71.2
C-H: C=CCO[CH]C=CP(C)C + [H] (hydrogen atom) | 80.0
C-H: C=C[CH]OCC=CP(C)C + [H] (hydrogen atom) | 81.0
C-P: [CH]=CCOCC=C + C[P]C | 85.1
C-C: [CH2]OCC=C + [CH]=CP(C)C | 96.4
C-C: [CH]=C (vinyl radical) + [CH2]OCC=CP(C)C | 97.1
C-H: [CH2]P(C)C=CCOCC=C + [H] (hydrogen atom) | 98.0
C-H: C=CCOCC=[C]P(C)C + [H] (hydrogen atom) | 101.8
C-H: C=CCOC[C]=CP(C)C + [H] (hydrogen atom) | 107.6
C-H: C=[C]COCC=CP(C)C + [H] (hydrogen atom) | 109.7
C-H: [CH]=CCOCC=CP(C)C + [H] (hydrogen atom) | 112.0

C=CCOCC=CS:

C-O: C=CC[O] + [CH2]C=CS | 68.6
C-O: [CH2]C=C (allyl radical) + [O]CC=CS | 71.4
C-H: C=CCO[CH]C=CS + [H] (hydrogen atom) | 79.1
S-H: C=CCOCC=C[S] + [H] (hydrogen atom) | 80.2
C-H: C=C[CH]OCC=CS + [H] (hydrogen atom) | 81.3
C-S: [CH]=CCOCC=C + [SH] (sulfanyl radical) | 87.3
C-C: [CH]=C (vinyl radical) + [CH2]OCC=CS | 97.4
C-C: [CH2]OCC=C + [CH]=CS | 97.9
C-H: C=CCOCC=[C]S + [H] (hydrogen atom) | 105.2
C-H: C=CCOC[C]=CS + [H] (hydrogen atom) | 108.1
C-H: C=[C]COCC=CS + [H] (hydrogen atom) | 109.2
C-H: [CH]=CCOCC=CS + [H] (hydrogen atom) | 111.4

C=CCOCC=CS(C)(=O)=O:

C-O: [CH2]C=C (allyl radical) + CS(=O)(=O)C=CC[O] | 71.7
C-S: C=CCOCC=C[S](=O)=O + [CH3] (methyl radical) | 71.9
C-O: C=CC[O] + [CH2]C=CS(C)(=O)=O | 72.0
C-H: C=CCO[CH]C=CS(C)(=O)=O + [H] (hydrogen atom) | 79.2
C-H: C=C[CH]OCC=CS(C)(=O)=O + [H] (hydrogen atom) | 81.2
C-S: [CH]=CCOCC=C + C[S](=O)=O | 82.6
C-C: [CH]=C (vinyl radical) + [CH2]OCC=CS(C)(=O)=O | 97.6
C-C: [CH2]OCC=C + [CH]=CS(C)(=O)=O | 99.3
C-H: [CH2]S(=O)(=O)C=CCOCC=C + [H] (hydrogen atom) | 104.3
C-H: C=[C]COCC=CS(C)(=O)=O + [H] (hydrogen atom) | 109.4
C-H: C=CCOC[C]=CS(C)(=O)=O + [H] (hydrogen atom) | 110.0
C-H: [CH]=CCOCC=CS(C)(=O)=O + [H] (hydrogen atom) | 111.3
C-H: C=CCOCC=[C]S(C)(=O)=O + [H] (hydrogen atom) | 113.4

C=CCOCC=Cc1ccc(C#N)cc1:

C-O: C=CC[O] + [CH2]C=Cc1ccc(C#N)cc1 | 65.9
C-O: [CH2]C=C (allyl radical) + N#Cc1ccc(C=CC[O])cc1 | 70.5
C-H: C=CCO[CH]C=Cc1ccc(C#N)cc1 + [H] (hydrogen atom) | 74.7
C-H: C=C[CH]OCC=Cc1ccc(C#N)cc1 + [H] (hydrogen atom) | 80.8
C-C: [CH]=C (vinyl radical) + [CH2]OCC=Cc1ccc(C#N)cc1 | 97.0
C-C: [CH2]OCC=C + [CH]=Cc1ccc(C#N)cc1 | 97.6
C-H: C=CCOCC=[C]c1ccc(C#N)cc1 + [H] (hydrogen atom) | 102.4
C-H: C=[C]COCC=Cc1ccc(C#N)cc1 + [H] (hydrogen atom) | 108.8
C-H: C=CCOC[C]=Cc1ccc(C#N)cc1 + [H] (hydrogen atom) | 109.9
C-H: [CH]=CCOCC=Cc1ccc(C#N)cc1 + [H] (hydrogen atom) | 110.9
C-H: C=CCOCC=Cc1[c]cc(C#N)cc1 + [H] (hydrogen atom) | 112.4
C-H: C=CCOCC=Cc1c[c]c(C#N)cc1 + [H] (hydrogen atom) | 114.2
C-C: [CH]=CCOCC=C + N#Cc1cc[c]cc1 | 117.5
C-C: C=CCOCC=Cc1cc[c]cc1 + [C]#N | 134.6

C=CCOCC=Cc1ccc(C(F)(F)F)cc1:

C-O: C=CC[O] + [CH2]C=Cc1ccc(C(F)(F)F)cc1 | 66.5
C-O: [CH2]C=C (allyl radical) + [O]CC=Cc1ccc(C(F)(F)F)cc1 | 70.7
C-H: C=CCO[CH]C=Cc1ccc(C(F)(F)F)cc1 + [H] (hydrogen atom) | 76.1
C-H: C=C[CH]OCC=Cc1ccc(C(F)(F)F)cc1 + [H] (hydrogen atom) | 80.9
C-C: [CH]=C (vinyl radical) + [CH2]OCC=Cc1ccc(C(F)(F)F)cc1 | 97.1
C-C: [CH2]OCC=C + [CH]=Cc1ccc(C(F)(F)F)cc1 | 97.8
C-H: C=CCOCC=[C]c1ccc(C(F)(F)F)cc1 + [H] (hydrogen atom) | 104.4
C-H: C=CCOC[C]=Cc1ccc(C(F)(F)F)cc1 + [H] (hydrogen atom) | 109.2
C-H: C=[C]COCC=Cc1ccc(C(F)(F)F)cc1 + [H] (hydrogen atom) | 109.3
C-C: C=CCOCC=Cc1cc[c]cc1 + F[C](F)F | 111.4
C-H: [CH]=CCOCC=Cc1ccc(C(F)(F)F)cc1 + [H] (hydrogen atom) | 112.0
C-H: C=CCOCC=Cc1[c]cc(C(F)(F)F)cc1 + [H] (hydrogen atom) | 113.6
C-H: C=CCOCC=Cc1c[c]c(C(F)(F)F)cc1 + [H] (hydrogen atom) | 114.1
C-C: [CH]=CCOCC=C + FC(F)(F)c1cc[c]cc1 | 117.4
C-F: C=CCOCC=Cc1ccc([C](F)F)cc1 + [F] (fluorine atom) | 117.7

C=CCOCC=Cc1ccc(C)cc1:

C-O: C=CC[O] + [CH2]C=Cc1ccc(C)cc1 | 66.4
C-O: [CH2]C=C (allyl radical) + Cc1ccc(C=CC[O])cc1 | 70.8
C-H: C=CCO[CH]C=Cc1ccc(C)cc1 + [H] (hydrogen atom) | 76.2
C-H: C=C[CH]OCC=Cc1ccc(C)cc1 + [H] (hydrogen atom) | 80.4
C-H: [CH2]c1ccc(C=CCOCC=C)cc1 + [H] (hydrogen atom) | 88.3
C-C: [CH]=C (vinyl radical) + [CH2]OCC=Cc1ccc(C)cc1 | 96.8
C-C: [CH2]OCC=C + [CH]=Cc1ccc(C)cc1 | 97.6
C-H: C=CCOCC=[C]c1ccc(C)cc1 + [H] (hydrogen atom) | 103.2
C-C: C=CCOCC=Cc1cc[c]cc1 + [CH3] (methyl radical) | 104.0
C-H: C=CCOC[C]=Cc1ccc(C)cc1 + [H] (hydrogen atom) | 109.4
C-H: C=[C]COCC=Cc1ccc(C)cc1 + [H] (hydrogen atom) | 109.4
C-H: [CH]=CCOCC=Cc1ccc(C)cc1 + [H] (hydrogen atom) | 111.8
C-H: C=CCOCC=Cc1c[c]c(C)cc1 + [H] (hydrogen atom) | 112.5
C-H: C=CCOCC=Cc1[c]cc(C)cc1 + [H] (hydrogen atom) | 112.7
C-C: [CH]=CCOCC=C + Cc1cc[c]cc1 | 117.2